Electron affinities of radicals (calculated, isolated molecules, 298.15 K, from a machine-learned potential, ±0.03 eV)

radical: anion | electron affinity (eV)
[O]Cc1c([N+](=O)[O-])ccc([N+](=O)[O-])c1Cl: O=[N+]([O-])c1ccc([N+](=O)[O-])c(C[O-])c1Cl | 2.951